Calculated vibrations (isolated molecules, harmonic)

**FC(F)[C@H]1C=C[C@@H](c2ccco2)C=C1, C11H10F2O**

Harmonic vibrations (cm^-1): 23, 48, 73, 109, 120, 180, 266, 294, 317, 400, 412, 492, 511, 563, 585, 610, 620, 689, 697, 748, 760, 819, 842, 878, 886, 904, 916, 948, 997, 1000, 1005, 1016, 1030, 1088, 1102, 1102, 1120, 1152, 1181, 1186, 1219, 1224, 1259, 1282, 1307, 1347, 1363, 1390, 1410, 1417, 1422, 1441, 1548, 1635, 1688, 1733, 3030, 3036, 3107, 3168, 3168, 3191, 3193, 3257, 3268, 3293
Zero-point energy: 5.089 eV
Entropy at 298.15 K (vibrations below 60 cm^-1 counted as 60): 451.2 J/(mol K)
Rotational constants (GHz): 1.305, 0.433, 0.396

**FC(F)(F)[C@H]1C=C[C@H](F)C=C1, C7H6F4**

Harmonic vibrations (cm^-1): 37, 71, 151, 154, 293, 302, 363, 409, 465, 470, 552, 570, 586, 587, 714, 757, 760, 879, 927, 937, 975, 994, 1007, 1043, 1050, 1133, 1156, 1185, 1207, 1221, 1301, 1345, 1357, 1359, 1388, 1430, 1450, 1695, 1739, 3035, 3043, 3181, 3182, 3199, 3201
Zero-point energy: 3.277 eV
Entropy at 298.15 K (vibrations below 60 cm^-1 counted as 60): 400.0 J/(mol K)
Rotational constants (GHz): 2.556, 0.673, 0.609

**F[C@H]1C=C[C@H](C2CCC2)C=C1, C10H13F**

Harmonic vibrations (cm^-1): 41, 75, 126, 135, 177, 285, 329, 391, 410, 480, 492, 574, 595, 678, 735, 759, 791, 822, 896, 913, 930, 938, 959, 961, 992, 996, 1005, 1018, 1036, 1073, 1114, 1134, 1156, 1182, 1202, 1215, 1227, 1258, 1264, 1270, 1293, 1295, 1347, 1360, 1373, 1393, 1432, 1450, 1483, 1491, 1517, 1686, 1730, 2983, 3037, 3045, 3047, 3055, 3069, 3114, 3117, 3133, 3158, 3158, 3186, 3187
Zero-point energy: 5.627 eV
Entropy at 298.15 K (vibrations below 60 cm^-1 counted as 60): 410.5 J/(mol K)
Rotational constants (GHz): 3.192, 0.569, 0.508

**F[C@H]1C=C[C@@H](Cc2ccccc2)C=C1, C13H13F**

Harmonic vibrations (cm^-1): 30, 35, 59, 85, 197, 208, 262, 301, 352, 383, 411, 480, 496, 528, 576, 601, 628, 630, 712, 745, 752, 766, 824, 845, 860, 927, 930, 948, 973, 988, 1001, 1006, 1009, 1019, 1024, 1044, 1050, 1069, 1101, 1127, 1170, 1183, 1187, 1199, 1220, 1234, 1287, 1324, 1343, 1346, 1367, 1371, 1403, 1435, 1452, 1486, 1494, 1533, 1633, 1654, 1689, 1733, 2995, 3036, 3040, 3090, 3154, 3164, 3165, 3172, 3186, 3186, 3188, 3195, 3208
Zero-point energy: 6.107 eV
Entropy at 298.15 K (vibrations below 60 cm^-1 counted as 60): 452.4 J/(mol K)
Rotational constants (GHz): 1.854, 0.328, 0.303